Electron affinities of radicals (calculated, isolated molecules, 298.15 K, ±0.03 eV):

radical: anion | electron affinity (eV)
- CN(C)C[C](N)C#N: CN(C)C[C-](N)C#N | 0.981
- COC(=O)[C]1CCC(N(C)C)C1: COC(=O)[C-]1CCC(N(C)C)C1 | 1.402
- CO[CH]C(=O)NCO: CO[CH-]C(=O)NCO | 1.464
- CC(C)c1ccccc1[NH]: CC(C)c1ccccc1[NH-] | 1.677
- CN(C)CC([NH])C#N: CN(C)CC([NH-])C#N | 1.689
- NC(=O)O[N]C1Cc2cnc(CCc3cnsn3)cc2N1: NC(=O)O[N-]C1Cc2cnc(CCc3cnsn3)cc2N1 | 2.157
- COCC(=O)NC[O]: COCC(=O)NC[O-] | 2.496
- FC(F)(F)C[S]: FC(F)(F)C[S-] | 2.555
- O=C(C=CC(O)c1ccc(Cl)cc1)[C]1CC1: O=C(C=CC(O)c1ccc(Cl)cc1)[C-]1CC1 | 2.655
- NC(=O)ONC1Cc2cnc(CCc3cnsn3)cc2[N]1: NC(=O)ONC1Cc2cnc(CCc3cnsn3)cc2[N-]1 | 2.748
- [CH2]C(=O)Oc1nc2ccc(C(C)C)cc2[nH]1: [CH2-]C(=O)Oc1nc2ccc(C(C)C)cc2[nH]1 | 2.795
- [O]C(C=CC(=O)C1CC1)c1ccc(Cl)cc1: O=C(C=CC([O-])c1ccc(Cl)cc1)C1CC1 | 3.000
- CN(C)c1ccc2c(c1)[N]C(C(F)(F)F)=N2: CN(C)c1ccc2nc(C(F)(F)F)[n-]c2c1 | 3.078
- COCC(=O)[N]CO: COCC(=O)[N-]CO | 3.187
- CC(=O)OC1=Nc2ccc(C(C)C)cc2[N]1: CC(=O)Oc1nc2ccc(C(C)C)cc2[n-]1 | 3.418
- [NH]C(=O)ONC1Cc2cnc(CCc3cnsn3)cc2N1: [NH-]C(=O)ONC1Cc2cnc(CCc3cnsn3)cc2N1 | 3.643